Isomers, computed (gas phase, 298.15 K)

**C5H9NO3 (±0.018 eV)**

isomer	relative enthalpy (eV)
CC(=O)OCNCC=O	0.000
COC(=O)CNCC=O	0.382
O=CN(CO)C[C@H]1CO1	1.016
CC(=O)CNOC(C)=O	1.085
CC(=O)ONC[C@H]1CO1	2.317

**C14H15NO2 (±0.03 eV)**

isomer	relative enthalpy (eV)
Cc1cc(C(=O)C(C)(C)c2cccnc2)co1	0.000
C[C@H]1COc2[nH]c([C@@H](O)c3ccccc3)cc21	0.447

**C11H11ClO3 (±0.011 eV)**

isomer	relative enthalpy (eV)
O=C(/C=C/CO)OCc1ccc(Cl)cc1	0.000
O=C(/C=C\CO)OCc1ccc(Cl)cc1	0.030

**C15H20F3N3O2S (±0.015 eV)**

isomer	relative enthalpy (eV)
C[C@H](c1nccc(OC(F)(F)F)c1S)[C@@H]1OC[C@H]2NCCCN[C@@H]12	0.000
C[C@H](c1nccc(OC(F)(F)F)c1S)[C@H]1OC[C@H]2NCCCN[C@@H]12	0.160
C[C@H](c1nccc(OC(F)(F)F)c1S)[C@H]1OC[C@H]2NCCCN[C@H]12	0.211
C[C@H](c1nccc(OC(F)(F)F)c1S)[C@H]1OC[C@@H]2NCCCN[C@@H]12	0.254

**C11H22N2O2S (±0.011 eV)**

isomer	relative enthalpy (eV)
C=C[C@H]1CC[C@@H](S(C)(=O)=O)CN[C@]1(N)CC	0.000
C=C[C@H]1CC[C@@H](S(C)(=O)=O)CN[C@@]1(N)CC	0.012
C=C[C@H]1CC[C@H](S(C)(=O)=O)CN[C@]1(N)CC	0.018
C=C[C@H]1CC[C@H](S(C)(=O)=O)CN[C@@]1(N)CC	0.042

**C8H10F2O2 (±0.01 eV)**

isomer	relative enthalpy (eV)
C=C(C)COC(=O)/C=C/C(F)F	0.000
C=C(C)COC(=O)/C=C\C(F)F	0.054

**C15H27N5O2 (±0.014 eV)**

isomer	relative enthalpy (eV)
CO/C(=N/[C@H]1[C@@H](O)NC[C@@H]1C(C)(C)C)c1n[nH]c(C(C)C)n1	0.000
CO/C(=N/[C@H]1[C@H](O)NC[C@H]1C(C)(C)C)c1n[nH]c(C(C)C)n1	0.111
CO/C(=N\[C@H]1[C@H](O)NC[C@H]1C(C)(C)C)c1n[nH]c(C(C)C)n1	0.317
CO/C(=N\[C@H]1[C@@H](C(C)(C)C)CN[C@H]1O)c1n[nH]c(C(C)C)n1	0.365

**C8H14O3 (±0.009 eV)**

isomer	relative enthalpy (eV)
CCO[C@H]1CC[C@@H](C(=O)O)C1	0.000
CCO[C@H]1CC[C@H](C(=O)O)C1	0.021